## Calculated geometry (isolated molecules, Å, at the energy minimum)

35
C15H14F3NO2
H 1.873 -0.359 -2.067
F -2.959 0.954 -1.603
H 3.220 0.106 3.954
C 2.048 1.442 2.779
C -1.548 -2.762 -0.815
H 3.340 -1.627 2.181
H 1.990 2.203 3.546
O 0.241 -1.352 -1.495
C 2.800 -0.709 1.996
H -0.392 2.267 -1.846
C 0.689 2.877 1.299
C 0.807 0.925 -0.719
O -1.728 -0.742 -2.370
F -3.357 0.068 -3.514
H -2.524 -3.027 -1.205
C 2.182 -0.513 0.787
H -0.998 -0.137 0.499
C 0.845 -0.096 -1.824
C -1.591 -2.206 0.624
H 0.374 0.313 -2.716
H 0.645 3.622 2.083
C 0.123 2.101 -0.909
H -0.484 4.001 -0.079
H -0.811 -3.526 -1.036
N -1.568 -0.842 0.055
C -1.118 -1.350 -1.217
C 1.470 0.686 0.524
H -2.485 -2.416 1.205
F -3.855 -0.999 -1.715
H -0.700 -2.459 1.198
C 1.403 1.675 1.540
H 2.222 -1.283 0.030
C -2.950 -0.196 -2.277
C 0.064 3.087 0.100
C 2.733 0.276 3.005
SMILES: FC(F)(F)O[C@]1(OCc2cccc3ccccc23)CCN1